**Effects of one substituent (calculated, isolated molecules, 298.15 K, machine-learned potential, ±2 kJ/mol)**

Bond dissociation enthalpy:

substituent      molecule             product                      bond dissociation enthalpy (kJ/mol)
dimethylamino    CN(C)CCC(Cl)CF       CN(C)CC[C](Cl)CF + [H]       402
ethynyl          C#CCCC(Cl)CF         C#CCC[C](Cl)CF + [H]         404
trifluoromethyl  FCC(Cl)CCC(F)(F)F    FC[C](Cl)CCC(F)(F)F + [H]    405
phenyl           FCC(Cl)CCc1ccccc1    FC[C](Cl)CCc1ccccc1 + [H]    405
H                CCC(Cl)CF            CC[C](Cl)CF + [H]            406
2-furyl          FCC(Cl)CCc1ccco1     FC[C](Cl)CCc1ccco1 + [H]     406
methylsulfonyl   CS(=O)(=O)CCC(Cl)CF  CS(=O)(=O)CC[C](Cl)CF + [H]  407

substituent     molecule                        product                                 bond dissociation enthalpy (kJ/mol)
diazomethyl     CC(C=[N+]=[N-])CCC(F)(F)F       [CH3] + [N-]=[N+]=C[CH]CCC(F)(F)F       267
formyl          CC(C=O)CCC(F)(F)F               [CH3] + O=C[CH]CCC(F)(F)F               337
azidocarbonyl   CC(CCC(F)(F)F)C(=O)N=[N+]=[N-]  [CH3] + [N-]=[N+]=NC(=O)[CH]CCC(F)(F)F  346
carboxy         CC(CCC(F)(F)F)C(=O)O            [CH3] + O=C(O)[CH]CCC(F)(F)F            351
acetamido       CC(=O)NC(C)CCC(F)(F)F           CC(=O)N[CH]CCC(F)(F)F + [CH3]           357
isopropyl       CC(C)C(C)CCC(F)(F)F             CC(C)[CH]CCC(F)(F)F + [CH3]             364
methylsulfonyl  CC(CCC(F)(F)F)S(C)(=O)=O        [CH3] + CS(=O)(=O)[CH]CCC(F)(F)F        375
acetoxy         CC(=O)OC(C)CCC(F)(F)F           CC(=O)O[CH]CCC(F)(F)F + [CH3]           378

Loss of hydrogen from the alcohol:

substituent      molecule             product                        reaction enthalpy (kJ/mol)
aminomethyl      CC(O)C(=O)OCCN       CC(=O)C(=O)OCCN + [H][H]       86
ethyl            CCCOC(=O)C(C)O       CCCOC(=O)C(C)=O + [H][H]       89
isopropyl        CC(C)COC(=O)C(C)O    CC(=O)C(=O)OCC(C)C + [H][H]    89
methoxy          COCOC(=O)C(C)O       COCOC(=O)C(C)=O + [H][H]       89
cyano            CC(O)C(=O)OCC#N      CC(=O)C(=O)OCC#N + [H][H]      90
ethynyl          C#CCOC(=O)C(C)O      C#CCOC(=O)C(C)=O + [H][H]      90
formyl           CC(O)C(=O)OCC=O      CC(=O)C(=O)OCC=O + [H][H]      91
methoxycarbonyl  COC(=O)COC(=O)C(C)O  COC(=O)COC(=O)C(C)=O + [H][H]  95